Computed geometry and vibrations of O=C(OCOc1ccccc1)OCC(F)F, C10H10F2O4 (isolated molecules, Å, at the energy minimum)

Vibrational wavenumbers, cm⁻¹: 18, 31, 45, 58, 69, 88, 124, 175, 238, 249, 312, 318, 354, 418, 435, 481, 510, 527, 556, 593, 622, 671, 702, 710, 767, 796, 810, 838, 903, 910, 946, 981, 1000, 1004, 1018, 1046, 1103, 1117, 1124, 1149, 1151, 1169, 1172, 1194, 1198, 1254, 1301, 1322, 1327, 1357, 1361, 1372, 1412, 1454, 1463, 1485, 1493, 1512, 1535, 1641, 1653, 1815, 3094, 3102, 3130, 3174, 3178, 3187, 3194, 3207, 3214, 3221
Zero-point energy: 515 kJ/mol
Entropy at 298.15 K (vibrations below 60 cm^-1 counted as 60): 511.8 J/(mol K)
Rotational constants (GHz): 0.940, 0.239, 0.218

26
O=C(OCOc1ccccc1)OCC(F)F
C -1.129 0.806 1.642
C 0.353 -0.526 3.921
H 2.745 -0.738 -4.294
H -1.797 1.558 -1.372
C -0.247 -0.421 -1.877
H -0.680 -2.456 -2.350
F 0.286 -0.884 5.228
H 0.443 1.594 -1.538
C -0.011 -1.627 -2.531
C 0.591 0.670 -2.075
H 0.332 1.549 4.378
F 1.661 -0.485 3.573
H 1.245 -2.675 -3.905
O -1.338 -0.416 -1.037
C -1.802 0.807 -0.586
C -0.257 0.849 3.793
H -2.793 0.632 -0.184
H -1.285 0.820 4.141
H 2.318 1.391 -3.110
C 1.065 -1.738 -3.398
H -0.142 -1.286 3.321
O -0.962 1.353 0.434
C 1.907 -0.650 -3.619
O -0.192 1.314 2.446
O -1.972 0.012 1.957
C 1.664 0.544 -2.957